## Calculated conformers of CC(=O)O/C=C/[C@H]1C[C@H]1CCl (isolated molecules, atoms numbered as in the SMILES, hydrogens last, from a machine-learned potential, ±0.4 kJ/mol)

{"conformer": "1", "shape": "C1-C2-O4-C5 -178°; C2-O4-C5-C6 178°; C5-C6-C7-C8 26°; C8-C9-C10-Cl11 152°", "energy_above_the_lowest_kj_per_mol": 0.0}
{"conformer": "2", "shape": "C1-C2-O4-C5 -179°; C2-O4-C5-C6 180°; C5-C6-C7-C8 25°; C8-C9-C10-Cl11 -80°", "energy_above_the_lowest_kj_per_mol": 3.5}
{"conformer": "3", "shape": "C1-C2-O4-C5 179°; C2-O4-C5-C6 -177°; C5-C6-C7-C8 -122°; C8-C9-C10-Cl11 -82°", "energy_above_the_lowest_kj_per_mol": 9.0}
{"conformer": "4", "shape": "C1-C2-O4-C5 -179°; C2-O4-C5-C6 -178°; C5-C6-C7-C8 151°; C8-C9-C10-Cl11 6°", "energy_above_the_lowest_kj_per_mol": 10.7}
{"conformer": "5", "shape": "C1-C2-O4-C5 178°; C2-O4-C5-C6 7°; C5-C6-C7-C8 29°; C8-C9-C10-Cl11 -79°", "energy_above_the_lowest_kj_per_mol": 16.6}